## Computed tautomers (gas phase, 298.15 K, from a machine-learned potential, ±0.5 kcal/mol)

| tautomer A | tautomer B | ΔH (A to B) (kcal/mol) | ΔG (A to B) (kcal/mol) | B at equilibrium (%) |
| --- | --- | --- | --- | --- |
| CC(=O)Nc1csc(=O)[nH]1 | CC(=O)Nc1csc(O)n1 | 5.2 | 5.3 | <1 |
| C=C(O)Nc1csc(O)n1 | CC(=O)Nc1csc(O)n1 | -25.3 | -25.7 | >99 |
| CC(O)=Nc1csc(O)n1 | CC(=O)Nc1csc(O)n1 | -7.7 | -8.5 | >99 |
| CC(O)=Nc1csc(=O)[nH]1 | CC(=O)Nc1csc(O)n1 | -4.5 | -5.0 | >99 |
| C=C(O)Nc1csc(S(C)(=O)=O)n1 | CC(=O)Nc1csc(S(C)(=O)=O)n1 | -25.4 | -25.9 | >99 |
| CC(O)=Nc1csc(S(C)(=O)=O)n1 | CC(=O)Nc1csc(S(C)(=O)=O)n1 | -7.5 | -8.3 | >99 |
| CC(=O)N=c1[nH]c(Br)cs1 | CC(=O)Nc1nc(Br)cs1 | -8.7 | -8.9 | >99 |
| C=C(O)Nc1nc(Br)cs1 | CC(=O)Nc1nc(Br)cs1 | -23.7 | -24.1 | >99 |
| C=C(O)N=c1[nH]c(Br)cs1 | CC(=O)Nc1nc(Br)cs1 | -31.9 | -32.3 | >99 |
| CC(O)=Nc1nc(Br)cs1 | CC(=O)Nc1nc(Br)cs1 | -4.9 | -5.7 | >99 |
| CC(=O)N=c1[nH]c(C#N)cs1 | CC(=O)Nc1nc(C#N)cs1 | -9.8 | -10.0 | >99 |
| C=C(O)N=c1[nH]c(C#N)cs1 | CC(=O)Nc1nc(C#N)cs1 | -32.6 | -33.0 | >99 |
| CC(O)=Nc1nc(C#N)cs1 | CC(=O)Nc1nc(C#N)cs1 | -5.5 | -6.2 | >99 |
| C=C(O)Nc1nc(C#N)cs1 | CC(=O)Nc1nc(C#N)cs1 | -24.6 | -25.0 | >99 |
| C=C(O)c1csc(NC(C)=O)n1 | CC(=O)Nc1nc(C(C)=O)cs1 | -10.8 | -11.5 | >99 |
| C=C(O)c1csc(=NC(C)=O)[nH]1 | CC(=O)Nc1nc(C(C)=O)cs1 | -18.5 | -19.3 | >99 |
| CC(=O)N=c1[nH]c(C(C)=O)cs1 | CC(=O)Nc1nc(C(C)=O)cs1 | -7.2 | -7.4 | >99 |
| C=C(O)c1csc(N=C(C)O)n1 | CC(=O)Nc1nc(C(C)=O)cs1 | -16.1 | -17.5 | >99 |
| CC(O)=Nc1nc(C)cs1 | CC(=O)Nc1nc(C)cs1 | -4.3 | -5.2 | >99 |
| C=C(O)Nc1nc(C)cs1 | CC(=O)Nc1nc(C)cs1 | -22.5 | -23.0 | >99 |
| CC(=O)N=c1[nH]c(C)cs1 | CC(=O)Nc1nc(C)cs1 | -5.9 | -6.3 | >99 |
| C=C(O)N=c1[nH]c(C)cs1 | CC(=O)Nc1nc(C)cs1 | -29.8 | -30.3 | >99 |
| CC(=O)N=c1[nH]c(C2CC2)cs1 | CC(=O)Nc1nc(C2CC2)cs1 | -6.8 | -7.1 | >99 |
| C=C(O)Nc1nc(C2CC2)cs1 | CC(=O)Nc1nc(C2CC2)cs1 | -24.1 | -24.5 | >99 |
| C=C(O)N=c1[nH]c(C2CC2)cs1 | CC(=O)Nc1nc(C2CC2)cs1 | -30.8 | -31.2 | >99 |
| CC(O)=Nc1nc(C2CC2)cs1 | CC(=O)Nc1nc(C2CC2)cs1 | -4.5 | -5.3 | >99 |
| CC(O)=Nc1nc(CN)cs1 | CC(=O)Nc1nc(CN)cs1 | -4.7 | -5.5 | >99 |
| CC(=O)N=c1[nH]c(CN)cs1 | CC(=O)Nc1nc(CN)cs1 | -6.5 | -6.8 | >99 |
| C=C(O)N=c1[nH]c(CN)cs1 | CC(=O)Nc1nc(CN)cs1 | -28.8 | -29.7 | >99 |
| C=C(O)Nc1nc(CN)cs1 | CC(=O)Nc1nc(CN)cs1 | -22.8 | -23.4 | >99 |
| CC(=O)N=c1[nH]c(CO)cs1 | CC(=O)Nc1nc(CO)cs1 | -7.3 | -7.6 | >99 |
| C=C(O)N=c1[nH]c(CO)cs1 | CC(=O)Nc1nc(CO)cs1 | -30.1 | -30.7 | >99 |
| CC(O)=Nc1nc(CO)cs1 | CC(=O)Nc1nc(CO)cs1 | -5.3 | -6.0 | >99 |
| C=C(O)Nc1nc(CO)cs1 | CC(=O)Nc1nc(CO)cs1 | -23.4 | -23.9 | >99 |
| CC(O)=Nc1nc(Cc2ccccc2)cs1 | CC(=O)Nc1nc(Cc2ccccc2)cs1 | -4.4 | -5.2 | >99 |
| C=C(O)Nc1nc(Cc2ccccc2)cs1 | CC(=O)Nc1nc(Cc2ccccc2)cs1 | -23.1 | -23.8 | >99 |
| C=C(O)N=c1[nH]c(Cc2ccccc2)cs1 | CC(=O)Nc1nc(Cc2ccccc2)cs1 | -29.9 | -30.4 | >99 |
| CC(=O)N=c1[nH]c(Cc2ccccc2)cs1 | CC(=O)Nc1nc(Cc2ccccc2)cs1 | -6.2 | -6.5 | >99 |
| CC(O)=Nc1nc(N(C)C)cs1 | CC(=O)Nc1nc(N(C)C)cs1 | -4.6 | -5.5 | >99 |
| C=C(O)Nc1nc(N(C)C)cs1 | CC(=O)Nc1nc(N(C)C)cs1 | -22.5 | -23.0 | >99 |
| C=C(O)N=c1[nH]c(N(C)C)cs1 | CC(=O)Nc1nc(N(C)C)cs1 | -31.9 | -32.4 | >99 |
| CC(=O)N=c1[nH]c(N(C)C)cs1 | CC(=O)Nc1nc(N(C)C)cs1 | -7.5 | -7.9 | >99 |
| C=C(O)Nc1nc(N)cs1 | CC(=O)Nc1nc(N)cs1 | -22.7 | -23.2 | >99 |
| C=C(O)N=c1[nH]c(N)cs1 | CC(=O)Nc1nc(N)cs1 | -32.0 | -32.5 | >99 |
| CC(O)=Nc1nc(N)cs1 | CC(=O)Nc1nc(N)cs1 | -4.8 | -5.5 | >99 |
| CC(=O)N=c1[nH]c(N)cs1 | CC(=O)Nc1nc(N)cs1 | -8.2 | -8.4 | >99 |